Proton affinities, computed (gas phase, 298.15 K, ±0.02 eV)

CS(=O)(=O)c1ncon1:

| ion formed | atom | proton affinity (eV) |
| --- | --- | --- |
| CS(=O)(=O)c1noc[nH+]1 | N | 8.335 |
| CS(=O)(=O)c1nco[nH+]1 | N | 8.077 |
| CS(=O)(=[OH+])c1ncon1 | O | 8.019 |

CS(=O)(=O)c1nnco1:

| ion formed | atom | proton affinity (eV) |
| --- | --- | --- |
| CS(=O)(=O)c1[nH+]nco1 | N | 8.568 |
| CS(=O)(=O)c1n[nH+]co1 | N | 8.462 |
| CS(=O)(=[OH+])c1nnco1 | O | 7.820 |

CS(=O)(=O)c1nnno1:

| ion formed | atom | proton affinity (eV) |
| --- | --- | --- |
| CS(=O)(=O)c1[nH+]nno1 | N | 7.997 |
| CS(=O)(=O)c1n[nH+]no1 | N | 7.507 |
| CS(=O)(=O)c1nn[nH+]o1 | N | 7.095 |

CS(=O)(=O)c1nnon1:

| ion formed | atom | proton affinity (eV) |
| --- | --- | --- |
| CS(=O)(=[OH+])c1nnon1 | O | 7.602 |
| CS(=O)(=O)c1non[nH+]1 | N | 7.555 |
| CS(=O)(=O)c1nno[nH+]1 | N | 7.359 |
| CS(=O)(=O)c1n[nH+]on1 | N | 6.987 |

CS(=O)(=O)c1nnsn1:

| ion formed | atom | proton affinity (eV) |
| --- | --- | --- |
| CS(=O)(=O)c1nsn[nH+]1 | N | 8.373 |
| CS(=O)(=[OH+])c1nnsn1 | O | 8.008 |
| CS(=O)(=O)c1nns[nH+]1 | N | 7.896 |
| CS(=O)(=O)c1n[nH+]sn1 | N | 7.843 |

CSC(C)C1CCNC1:

| ion formed | atom | proton affinity (eV) |
| --- | --- | --- |
| CSC(C)C1CC[NH2+]C1 | N | 10.187 |
| C[SH+]C(C)C1CCNC1 | S | 8.966 |

CSC1(C#N)CCCC1:

| ion formed | atom | proton affinity (eV) |
| --- | --- | --- |
| CSC1(C#[NH+])CCCC1 | N | 8.472 |
| C[SH+]C1(C#N)CCCC1 | S | 8.423 |

CSC1(C(=O)O)CC1:

| ion formed | atom | proton affinity (eV) |
| --- | --- | --- |
| CSC1(C(O)=[OH+])CC1 | O | 8.804 |
| C[SH+]C1(C(=O)O)CC1 | S | 8.621 |
| CSC1(C(=O)[OH2+])CC1 | O | 7.855 |

CSC1(C(C)C)NC1C:

| ion formed | atom | proton affinity (eV) |
| --- | --- | --- |
| CSC1(C(C)C)[NH2+]C1C | N | 9.821 |
| C[SH+]C1(C(C)C)NC1C | S | 8.964 |

CSC1(CN)CS1:

| ion formed | atom | proton affinity (eV) |
| --- | --- | --- |
| CSC1(C[NH3+])CS1 | N | 9.484 |
| C[SH+]C1(CN)CS1 | S | 8.947 |

CSC1(Cl)CC1Cl:

| ion formed | atom | proton affinity (eV) |
| --- | --- | --- |
| C[SH+]C1(Cl)CC1Cl | S | 8.388 |

CSC1(F)CCCN1:

| ion formed | atom | proton affinity (eV) |
| --- | --- | --- |
| CSC1(F)CCC[NH2+]1 | N | 9.375 |
| C[SH+]C1(F)CCCN1 | S | 8.775 |